Calculated bonds broken and formed (gas phase, 298.15 K, bond dissociation enthalpies in kJ/mol, from a machine-learned potential, ±3 kJ/mol)

OC(CCc1ccccc1)CC(F)(F)F + Br → OC(Br)CCc1ccccc1 + CC(F)(F)F
Broken: C-C in OC(CCc1ccccc1)CC(F)(F)F 376, Br-H in Br 365
Formed: C-Br in OC(Br)CCc1ccccc1 294, C-H in CC(F)(F)F 444
ΔH = 741 - 738 = 3 kJ/mol

NCc1cc(C=O)cc(C2CC2)c1 + BrBr → BrC1CC1 + NCc1cc(Br)cc(C=O)c1
Broken: C-C in NCc1cc(C=O)cc(C2CC2)c1 473, Br-Br in BrBr 192
Formed: C-Br in BrC1CC1 324, C-Br in NCc1cc(Br)cc(C=O)c1 342
ΔH = 665 - 666 = -1 kJ/mol